**Conformers, calculated (isolated molecules, atoms numbered as in the SMILES, hydrogens last, machine-learned potential, ±0.4 kJ/mol)**

C/C(O)=C/C(=O)Cc1ccc(C)cc1:

conformer	shape	energy above the lowest (kJ/mol)
1	C1-C2-O3-H18 180°; C2-C4-C5-O6 0°; C4-C5-C7-C8 65°; C5-C7-C8-C9 -114°; hydrogen bond O3-H···O6 1.66 Å	0.00
2	C1-C2-O3-H18 180°; C2-C4-C5-O6 0°; C4-C5-C7-C8 -71°; C5-C7-C8-C9 -59°; hydrogen bond O3-H···O6 1.65 Å	0.04
3	C1-C2-O3-H18 180°; C2-C4-C5-O6 -1°; C4-C5-C7-C8 -82°; C5-C7-C8-C9 -68°; hydrogen bond O3-H···O6 1.65 Å	0.21
4	C1-C2-O3-H18 180°; C2-C4-C5-O6 1°; C4-C5-C7-C8 -53°; C5-C7-C8-C9 -64°; hydrogen bond O3-H···O6 1.65 Å	0.23
5	C1-C2-O3-H18 180°; C2-C4-C5-O6 0°; C4-C5-C7-C8 -45°; C5-C7-C8-C9 -66°; hydrogen bond O3-H···O6 1.65 Å	0.33

NC(=S)CCCO:

conformer	shape	energy above the lowest (kJ/mol)
1	H8-N1-C2-S3 4°; N1-C2-C4-C5 90°; C2-C4-C5-C6 -55°; C4-C5-C6-O7 -49°; C5-C6-O7-H16 -67°; hydrogen bond N1-H···O7 2.22 Å	0.00
2	H8-N1-C2-S3 0°; N1-C2-C4-C5 84°; C2-C4-C5-C6 56°; C4-C5-C6-O7 53°; C5-C6-O7-H16 -81°	0.62
3	H8-N1-C2-S3 -175°; N1-C2-C4-C5 -60°; C2-C4-C5-C6 107°; C4-C5-C6-O7 -62°; C5-C6-O7-H16 174°; hydrogen bond N1-H···O7 1.95 Å	4.49
4	H8-N1-C2-S3 -4°; N1-C2-C4-C5 -75°; C2-C4-C5-C6 -63°; C4-C5-C6-O7 75°; C5-C6-O7-H16 -79°	5.96
5	H8-N1-C2-S3 -1°; N1-C2-C4-C5 -98°; C2-C4-C5-C6 177°; C4-C5-C6-O7 -63°; C5-C6-O7-H16 180°	8.40

CC(=O)c1c[nH]c(-c2ccccc2)n1:

conformer	shape	energy above the lowest (kJ/mol)
1	C1-C2-C4-C5 179°; N6-C7-C8-C9 -180°	0.00
2	C1-C2-C4-C5 1°; N6-C7-C8-C9 180°	16.19

CCC(C)(C)CBr:

conformer	shape	energy above the lowest (kJ/mol)
1	C1-C2-C3-C4 176°; C2-C3-C6-Br7 57°	0.00
2	C1-C2-C3-C4 62°; C2-C3-C6-Br7 180°	2.70
3	C1-C2-C3-C4 179°; C2-C3-C6-Br7 -178°	3.53
4	C1-C2-C3-C4 63°; C2-C3-C6-Br7 80°	11.86

O=C1O[C@H](O)C[C@H]1C1CC1:

conformer	shape	energy above the lowest (kJ/mol)
1	O3-C4-O5-H12 59°; C6-C7-C8-C9 -87°	0.00
2	O3-C4-O5-H12 69°; C6-C7-C8-C9 86°	5.87
3	O3-C4-O5-H12 66°; C6-C7-C8-C9 -163°	7.90
4	O3-C4-O5-H12 66°; C6-C7-C8-C9 -45°	9.10
5	O3-C4-O5-H12 -66°; C6-C7-C8-C9 -87°	11.42

O=C1O[C@H](O)C[C@@H]1C1CC1:

conformer	shape	energy above the lowest (kJ/mol)
1	O3-C4-O5-H12 59°; C6-C7-C8-C9 94°	0.00
2	O3-C4-O5-H12 -70°; C6-C7-C8-C9 -164°	3.43
3	O3-C4-O5-H12 61°; C6-C7-C8-C9 -162°	3.59
4	O3-C4-O5-H12 66°; C6-C7-C8-C9 157°	5.08
5	O3-C4-O5-H12 67°; C6-C7-C8-C9 -159°	6.21